# Proton affinities (computed, isolated molecules, 298.15 K, machine-learned potential, ±0.6 kcal/mol)

## CC(=O)NCC(=O)c1cccc(C)c1

ion formed: atom; proton affinity (kcal/mol)
CC(=[OH+])NCC(=O)c1cccc(C)c1: O; 219.5

## CC(=O)Nc1cc(CN)nc(C(=O)O)c1

CC(=O)Nc1cc(CN)[nH+]c(C(=O)O)c1: N; 235.3
CC(=O)Nc1cc(C[NH3+])nc(C(=O)O)c1: N; 227.7
CC(=O)Nc1cc(CN)nc(C(O)=[OH+])c1: O; 207.0
CC(=[OH+])Nc1cc(CN)nc(C(=O)O)c1: O; 203.5

## COC(=O)c1nc([N+](=O)[O-])c[nH]1

COC(=O)c1[nH]cc([N+](=O)[O-])[nH+]1: N; 209.1
COC(=[OH+])c1nc([N+](=O)[O-])c[nH]1: O; 194.6
C[OH+]C(=O)c1nc([N+](=O)[O-])c[nH]1: O; 177.3